# Geometry, calculated (isolated molecules, Å, at the energy minimum)

25
C10H14O
H -3.340 -0.395 -3.490
H 4.168 -1.820 4.091
C 2.252 -0.628 1.788
H 4.818 -2.410 2.574
C 0.918 -0.660 1.230
C -0.984 0.344 0.027
H -1.650 -0.245 -3.033
H -3.412 0.395 -0.966
H -2.242 0.545 -4.523
C 0.349 0.380 0.589
C 4.193 -1.634 3.016
C -2.483 0.280 -3.499
H 2.245 -2.571 2.555
H -1.013 2.313 -0.698
H 0.908 1.304 0.481
C -1.561 1.383 -0.595
O -2.987 2.596 -3.232
H -1.536 -0.585 0.130
H 2.814 0.293 1.665
C 2.817 -1.656 2.436
H 4.672 -0.671 2.847
C -2.932 1.346 -1.201
H -3.543 2.165 -0.823
C -2.827 1.516 -2.709
H 0.356 -1.583 1.340
SMILES: C/C=C/C=C/C=C/CC(C)=O

25
C10H14O
C 3.365 -0.350 -0.541
C -1.560 0.200 -0.323
H -4.442 -3.221 -0.603
H 4.177 -0.603 -1.215
H -5.085 -2.333 0.763
O 4.690 1.557 0.006
C 1.522 2.248 -0.054
C 2.477 1.588 0.898
H 1.878 3.165 -0.507
C 3.630 0.981 0.112
H 2.417 -0.325 -1.078
H 3.281 -1.115 0.232
H -3.999 -0.710 -0.918
H 1.979 0.811 1.477
H 2.899 2.325 1.579
C 0.310 1.790 -0.409
H 0.206 -0.048 0.773
H -3.533 -3.165 0.911
C -3.460 -1.356 -0.231
H -1.673 -1.633 0.831
H -0.262 2.373 -1.122
H -2.104 0.823 -1.027
C -2.222 -0.999 0.141
C -0.328 0.581 0.069
C -4.163 -2.586 0.238
SMILES: C/C=C/C=C/C=C\CC(C)=O

25
C10H14O
H -3.254 -0.706 0.097
C -3.017 2.263 -2.788
C -3.130 1.197 -1.749
H 0.836 -2.402 1.568
C -2.234 -0.455 -0.173
C 3.161 0.531 2.150
O 3.746 -1.713 2.708
H 3.490 0.767 3.156
H -4.130 0.906 -1.445
C 3.236 -0.954 1.914
H -3.508 1.958 -3.713
H 2.142 0.884 1.989
H -1.085 0.871 -1.478
C 2.601 -1.467 0.630
C 0.182 -0.939 0.210
H 2.771 -0.759 -0.181
H -1.975 2.486 -3.010
C -2.085 0.582 -1.175
H 0.492 -0.193 -0.513
H -1.504 -1.883 1.169
H 3.799 1.040 1.426
H 3.077 -2.417 0.389
H -3.503 3.183 -2.460
C -1.237 -1.127 0.440
C 1.128 -1.652 0.840
SMILES: C/C=C/C=C\C=C\CC(C)=O

21
C8H12O
H -0.893 0.997 0.904
H -1.158 3.340 0.253
O 1.413 -4.469 1.826
C 0.177 -3.925 1.370
H -0.332 -4.754 0.880
H 0.169 4.050 -2.452
C -0.335 0.809 -0.009
H -0.628 -1.350 1.562
H 0.949 -3.003 -0.477
H 1.927 -3.745 2.188
H -1.363 4.736 -1.904
H 0.120 5.141 -1.063
C -0.070 -1.548 0.651
C 0.382 -2.790 0.424
H -0.441 -3.600 2.212
C 0.129 -0.432 -0.248
H 0.685 -0.624 -1.161
C -0.139 1.930 -0.903
C -0.603 3.165 -0.663
C -0.406 4.332 -1.573
H 0.418 1.740 -1.816
SMILES: C/C=C/C=C/C=C/CO

21
C8H12O
H -2.128 -0.809 2.722
H 0.522 2.528 0.444
H -0.665 -1.985 0.314
C 1.717 2.264 -1.243
O 1.916 1.980 -3.631
H 1.989 3.312 -1.240
C -1.823 -1.575 2.016
H -0.778 0.858 1.570
C 2.301 1.461 -2.360
C -0.982 -1.232 1.029
H -2.089 -3.339 3.199
H 0.694 -0.295 -0.847
H 3.388 1.529 -2.343
H 0.959 2.032 -3.641
C 0.877 1.815 -0.293
C -2.374 -2.947 2.222
C 0.381 0.463 -0.138
H -2.014 -3.634 1.458
H -3.465 -2.938 2.190
C -0.461 0.107 0.852
H 2.035 0.406 -2.279
SMILES: C/C=C/C=C/C=C\CO

17
C7H9Cl
C 1.348 0.321 -3.292
H -0.068 0.461 3.055
C 0.190 0.186 0.381
C 1.246 0.503 -1.814
C 0.266 -0.003 -1.051
Cl -1.907 -0.387 5.043
H -0.521 -0.589 -1.515
C -1.834 -0.625 3.339
H 1.335 1.284 -3.805
H -1.578 -0.908 0.696
C -0.851 -0.121 2.585
H -2.648 -1.212 2.943
H 2.025 1.086 -1.333
C -0.790 -0.320 1.155
H 0.977 0.773 0.845
H 0.524 -0.280 -3.672
H 2.284 -0.169 -3.561
SMILES: C/C=C/C=C/C=C/Cl